# Electron affinities of radicals (computed, gas phase, 298.15 K, machine-learned potential, ±3 kJ/mol)

radical                           anion                              electron affinity (kJ/mol)
CC(=O)Nc1cccc(C(=O)[CH]C2CC2)c1   CC(=O)Nc1cccc(C(=O)[CH-]C2CC2)c1   194.7
[CH2]C(=O)Nc1cccc(C(=O)CC2CC2)c1  [CH2-]C(=O)Nc1cccc(C(=O)CC2CC2)c1  209.6
CC(=O)[N]c1cccc(C(=O)CC2CC2)c1    CC(=O)[N-]c1cccc(C(=O)CC2CC2)c1    291.2